**Computed geometry (isolated molecules, Å, at the energy minimum)**

CO/C(CCO)=N\CCC#N, C7H12N2O2

Rotational constants (GHz): 1.416, 0.822, 0.656

23
CO/C(CCO)=N\CCC#N
O 0.1680 -2.9044 -1.2459
H -0.6229 -1.2593 2.6491
C -0.1224 -1.7273 -1.9642
C -1.7877 0.4161 2.0255
H -0.0573 -2.6902 -0.3317
C -0.4857 -0.3932 2.0045
H -2.6135 -0.2106 1.6902
H 0.5056 0.3119 -2.1625
H 1.7938 -0.7838 -1.6796
C 1.6849 1.8843 -0.4803
H 2.3800 1.4797 -1.2132
H 0.8458 2.3718 -0.9737
N -0.2438 -0.8636 0.6515
C -1.7126 1.5749 1.1350
H 0.3301 0.2104 2.3996
H -1.1770 -1.4569 -1.8643
H 2.1996 2.6042 0.1464
N -1.6277 2.4680 0.4056
H -2.0078 0.7602 3.0353
H 0.0740 -1.9431 -3.0128
C 0.7367 -0.5493 -1.5316
O 1.2141 0.8746 0.4102
C 0.5259 -0.1746 -0.0930

OCCCC=C=CC(F)F, C7H10F2O

Rotational constants (GHz): 2.120, 0.728, 0.610

20
OCCCC=C=CC(F)F
F 0.7387 -3.7487 0.2640
C 0.7109 -2.8566 -0.7626
C 1.7364 -1.7935 -0.5353
H 0.8577 -3.4174 -1.6847
C -1.8972 1.0218 0.5090
H -1.3079 -0.2611 -0.8332
C 0.6178 1.4378 0.7791
O -1.9465 0.4535 -0.7887
H 2.7527 -2.1380 -0.3939
C 1.0548 0.7278 -0.4738
H -0.8280 2.7411 -0.1631
H -1.8070 0.2404 1.2705
H -2.8577 1.5134 0.6568
F -0.5408 -2.3271 -0.7987
H 1.3339 2.2360 0.9865
H 0.6597 0.7417 1.6180
C 1.4248 -0.5237 -0.5098
C -0.7819 2.0427 0.6751
H 1.0529 1.2933 -1.3997
H -0.9734 2.6168 1.5847

COc1[nH]nc(Br)c1OC(=O)c1cc(Cl)cc(P(C)C)c1, C13H13BrClN2O3P

Rotational constants (GHz): 0.293, 0.103, 0.102

34
COc1[nH]nc(Br)c1OC(=O)c1cc(Cl)cc(P(C)C)c1
H 1.4736 -0.4973 -0.9119
O 0.5529 -1.2407 1.2736
H 4.1272 -0.3331 -3.4117
H -0.2417 2.5701 -3.4016
H -3.2769 -3.6550 1.0053
C -0.7349 -0.3547 4.2374
C -2.0080 -1.9491 3.4100
N -0.9877 -1.1436 5.2604
C -1.2691 1.4149 -0.3853
C -0.2697 -0.4038 1.0271
C -0.2283 1.9764 -2.4968
H 2.2477 3.2355 -3.6896
C 3.2429 -0.2850 -2.7771
H 2.8442 -1.2943 -2.6879
N -1.7682 -2.1155 4.7258
C 0.7305 0.2578 -1.1223
C -1.2219 2.1692 -1.5499
Br 0.3205 1.1662 4.3992
P 2.0302 0.8133 -3.6013
O -1.3396 -0.1422 1.8369
C -0.2854 0.4512 -0.1853
C 2.9092 2.4183 -3.4070
H 3.2504 2.5725 -2.3834
H -1.6565 -2.9157 1.0336
O -2.7762 -2.8409 2.7785
C -2.6932 -2.8100 1.3509
H -3.1131 -1.8843 0.9628
H -2.1023 -2.8642 5.3032
C -1.3473 -0.7934 3.0486
C 0.7748 1.0221 -2.2852
H 3.5359 0.0784 -1.7917
H 3.7658 2.4322 -4.0803
H -2.0486 1.5758 0.3423
Cl -2.4373 3.3690 -1.8275

CCOCF, C3H7FO

Rotational constants (GHz): 15.214, 2.578, 2.403

12
CCOCF
F -1.4656 1.4982 1.4097
C 1.5645 -0.6043 -0.6397
H 2.0850 0.3259 -0.8561
O -0.4764 0.5849 -0.4171
H 0.6872 0.0762 1.2093
H -0.1824 -1.2635 0.4443
H -2.2868 1.4046 -0.4151
H 2.2583 -1.2848 -0.1492
C 0.3776 -0.3427 0.2513
H 1.2454 -1.0489 -1.5799
H -2.1464 -0.1416 0.5124
C -1.6604 0.7961 0.2301

COc1cnnc(S(=O)(=O)CNO)n1, C5H8N4O4S

Rotational constants (GHz): 0.998, 0.443, 0.412

22
COc1cnnc(S(=O)(=O)CNO)n1
H -1.7851 3.2094 -0.3710
C -1.6603 1.1676 0.3809
H 2.3581 -0.3710 -2.0097
O 2.5566 0.2612 0.4837
N -1.0770 -0.0009 0.2591
C -1.3185 2.2409 -0.4765
C -0.1807 -0.0452 -0.7309
C -2.8949 0.2688 2.1543
O -2.5795 1.3856 1.3055
N -0.4269 2.0983 -1.4284
N 3.1210 -0.9069 -0.1318
N 0.1702 0.8962 -1.5735
O 0.6054 -2.3384 0.2675
H 3.2874 0.8832 0.4663
H 2.7442 -2.1009 -1.7811
C 2.3506 -1.2001 -1.3079
H 2.9468 -1.6381 0.5520
H -3.2813 -0.5549 1.5606
H -2.0072 -0.0589 2.6877
O 0.0825 -2.2045 -2.1680
H -3.6469 0.6410 2.8389
S 0.6355 -1.6321 -0.9778

CC(=O)/C=C/[C@@H]1C[C@@H]1OC(F)(F)F, C8H9F3O2

Rotational constants (GHz): 1.255, 0.428, 0.364

22
CC(=O)/C=C/[C@@H]1C[C@@H]1OC(F)(F)F
O 0.5068 -1.0627 -1.9611
H -2.0727 1.9644 0.0057
C -0.6806 -1.6796 -2.1018
O -1.7675 1.8780 3.0829
H 0.0550 0.8919 -0.2518
H 1.3606 -1.4482 1.3118
C 1.2047 -0.8224 0.4443
C 0.2648 0.2901 0.6244
H -2.3568 3.3078 1.1349
F -1.2919 -1.1515 -3.1448
C 1.2944 -1.5316 -0.8850
F -1.4665 -1.5363 -1.0333
H -0.1317 -0.0139 2.6770
C 2.3943 -0.6295 -0.4847
H -0.7533 3.0562 0.4123
F -0.5459 -2.9927 -2.3086
C -1.2807 1.6875 1.9840
C -0.3257 0.5774 1.7904
C -1.6400 2.5618 0.8078
H 1.4489 -2.6001 -0.8944
H 2.4424 0.3176 -1.0010
H 3.3415 -1.0643 -0.2090